Bonds broken and formed (calculated, gas phase, 298.15 K, bond dissociation enthalpies in kJ/mol, ±2 kJ/mol):

NCCCC[N+](=O)[O-] + hydrogen sulfide, S → O=[N+]([O-])CCS + ethylamine, CCN: ΔH 23.2 kJ/mol
  broken: C-C in NCCCC[N+](=O)[O-] 384.4, S-H in hydrogen sulfide, S 380.5
  formed: C-S in O=[N+]([O-])CCS 316.0, C-H in ethylamine, CCN 425.7